Enthalpies of isomers of C8H11NO, computed (gas phase, 298.15 K, from a machine-learned potential, ±0.2 kcal/mol)

isomer: enthalpy above the lowest of these (kcal/mol)
C#CCC/C(=N\C)C(C)=O: 0.0
C#CCC/C(=N/C)C(C)=O: 4.3